Conformers of N#Cc1cccc(O)n1 (computed, gas phase, atoms numbered as in the SMILES, hydrogens last, machine-learned potential, ±0.1 kcal/mol)

| conformer | shape | relative energy (kcal/mol) |
| --- | --- | --- |
| 1 | C6-C7-O8-H13 180° | 0.00 |
| 2 | C6-C7-O8-H13 0° | 5.21 |

13
N#Cc1cccc(O)n1 conformer 1, 0.00 kcal/mol
N -1.97 2.05 -2.44
C -1.37 1.43 -1.68
C -0.62 0.68 -0.69
C -0.63 1.08 0.63
C 0.10 0.32 1.54
C 0.79 -0.79 1.10
C 0.73 -1.10 -0.26
O 1.40 -2.18 -0.70
N 0.04 -0.40 -1.15
H -1.19 1.95 0.93
H 0.12 0.60 2.59
H 1.37 -1.41 1.77
H 1.23 -2.24 -1.65

13
N#Cc1cccc(O)n1 conformer 2, 5.21 kcal/mol
N -1.78 -3.28 -0.98
C -1.26 -2.29 -0.68
C -0.56 -1.08 -0.33
C 0.78 -0.94 -0.68
C 1.42 0.24 -0.32
C 0.70 1.21 0.35
C -0.64 0.97 0.64
O -1.41 1.86 1.30
N -1.27 -0.15 0.32
H 1.29 -1.74 -1.20
H 2.46 0.40 -0.56
H 1.17 2.15 0.64
H -0.88 2.64 1.50